# Enthalpies of isomers of C11H14BF2NO3, computed (gas phase, 298.15 K, machine-learned potential, ±1.2 kJ/mol)

isomer                                     ΔH relative to the lowest isomer listed (kJ/mol)
OB(O)[C@@H]1CCC[C@H]1/C=N/c1coc(C(F)F)c1   0
OB(O)[C@@H]1CCC[C@@H]1/C=N/c1coc(C(F)F)c1  11
OB(O)[C@@H]1CCC[C@H]1/C=N\c1coc(C(F)F)c1   27
OB(O)[C@@H]1CCC[C@@H]1/C=N\c1coc(C(F)F)c1  35